Computed electron affinities of radicals (isolated molecules, 298.15 K, from a machine-learned potential, ±2 kJ/mol)

radical: anion; electron affinity (kJ/mol)
CN(CCC[O])[N+](=O)[O-]: CN(CCC[O-])[N+](=O)[O-]; 241.0
[CH2]C(=O)NC1CCCC1CN: [CH2-]C(=O)NC1CCCC1CN; 172.6
CC(=O)[N]C1CCCC1CN: CC(=O)[N-]C1CCCC1CN; 277.8
[CH2]S(=O)(=O)N1CC1Cl: [CH2-]S(=O)(=O)N1CC1Cl; 258.3
COC[C](C(=O)O)C(=O)NCC#N: COC[C-](C(=O)O)C(=O)NCC#N; 323.1
COCC(C([O])=O)C(=O)NCC#N: COCC(C(=O)[O-])C(=O)NCC#N; 421.3
COCC(C(=O)O)C(=O)[N]CC#N: COCC(C(=O)O)C(=O)[N-]CC#N; 403.5
COCC(C(=O)O)C(=O)N[CH]C#N: COCC(C(=O)O)C(=O)N[CH-]C#N; 212.1